# Conformers (computed, isolated molecules, atoms numbered as in the SMILES, hydrogens last, ±0.1 kcal/mol)

## CC#CBC[S@@](C)=O

conformer  shape                                ΔE (kcal/mol)
1          C3-B4-C5-S6 11°; B4-C5-S6-C7 70°     0.00
2          C3-B4-C5-S6 8°; B4-C5-S6-C7 70°      0.01
3          C3-B4-C5-S6 -150°; B4-C5-S6-C7 64°   0.21
4          C3-B4-C5-S6 -18°; B4-C5-S6-C7 -179°  0.77
5          C3-B4-C5-S6 -177°; B4-C5-S6-C7 -64°  1.23

## CC#CBC[Si](C)(C)C

conformer  shape                                 ΔE (kcal/mol)
1          C3-B4-C5-Si6 86°; B4-C5-Si6-C7 -70°   0.00
2          C3-B4-C5-Si6 -90°; B4-C5-Si6-C7 178°  0.06
3          C3-B4-C5-Si6 0°; B4-C5-Si6-C7 61°     4.60
4          C3-B4-C5-Si6 -180°; B4-C5-Si6-C7 60°  5.32

## CC#CBCc1ccc(F)cc1

conformer  shape                              ΔE (kcal/mol)
1          C3-B4-C5-C6 92°; B4-C5-C6-C7 -86°  0.00
2          C3-B4-C5-C6 0°; B4-C5-C6-C7 88°    0.01
3          C3-B4-C5-C6 91°; B4-C5-C6-C7 87°   0.01
4          C3-B4-C5-C6 11°; B4-C5-C6-C7 107°  0.01
5          C3-B4-C5-C6 92°; B4-C5-C6-C7 86°   0.01

## CC#CBCc1cccs1

conformer  shape                               ΔE (kcal/mol)
1          C3-B4-C5-C6 95°; B4-C5-C6-C7 -73°   0.00
2          C3-B4-C5-C6 -95°; B4-C5-C6-C7 73°   0.01
3          C3-B4-C5-C6 -89°; B4-C5-C6-C7 -72°  0.04
4          C3-B4-C5-C6 89°; B4-C5-C6-C7 74°    0.06
5          C3-B4-C5-C6 -4°; B4-C5-C6-C7 96°    0.08

## CC#CCBC(=O)OC

conformer  shape                                                  ΔE (kcal/mol)
1          C3-C4-B5-C6 -176°; C4-B5-C6-O7 83°; B5-C6-O8-C9 -179°  0.00
2          C3-C4-B5-C6 171°; C4-B5-C6-O7 81°; B5-C6-O8-C9 -180°   0.04

## CC#CCBC(C)(C)C

conformer  shape                                ΔE (kcal/mol)
1          C3-C4-B5-C6 92°; C4-B5-C6-C7 -9°     0.00
2          C3-C4-B5-C6 92°; C4-B5-C6-C7 109°    0.00
3          C3-C4-B5-C6 92°; C4-B5-C6-C7 109°    0.02
4          C3-C4-B5-C6 177°; C4-B5-C6-C7 140°   1.56
5          C3-C4-B5-C6 -180°; C4-B5-C6-C7 122°  1.65